Enthalpies of isomers of C14H19ClO (calculated, gas phase, 298.15 K, ±3 kJ/mol):

isomer: relative enthalpy (kJ/mol)
CC(C)(C)[C@H](CC=O)Cc1ccc(Cl)cc1: 26.6
CC(C)(C)C[C@H](CC=O)c1ccc(Cl)cc1: 21.8
OCC[C@@H]1CC[C@@H](c2ccc(Cl)cc2)CC1: 0.0
COC[C@@H]1CC[C@@H](c2ccc(Cl)cc2)CC1: 36.8
COc1ccc([C@H](Cl)CCC2CCC2)cc1: 124.1
C#C[C@H]1CCC[C@H]2C[C@H](C(C)=O)[C@H](Cl)C[C@@H]21: 116.8